Calculated bond lengths and angles (gas phase, atoms numbered as in the SMILES, hydrogens last)

O=C(CC1CC1)c1cccc(C2CC2)c1:

{"bond": "O1=C2", "length_angstrom": 1.216}
{"bond": "C2-C3", "length_angstrom": 1.513}
{"bond": "C3-C4", "length_angstrom": 1.512}
{"bond": "C4-C5", "length_angstrom": 1.502}
{"bond": "C5-C6", "length_angstrom": 1.505}
{"bond": "C2-C7", "length_angstrom": 1.495}
{"bond": "C7:C8", "length_angstrom": 1.394}
{"bond": "C8:C9", "length_angstrom": 1.391}
{"bond": "C9:C10", "length_angstrom": 1.387}
{"bond": "C10:C11", "length_angstrom": 1.400}
{"bond": "C11-C12", "length_angstrom": 1.482}
{"bond": "C12-C13", "length_angstrom": 1.508}
{"bond": "C13-C14", "length_angstrom": 1.496}
{"bond": "C11:C15", "length_angstrom": 1.390}
{"bond": "C6-C4", "length_angstrom": 1.501}
{"bond": "C15:C7", "length_angstrom": 1.396}
{"bond": "C14-C12", "length_angstrom": 1.509}
{"bond": "C3-H16", "length_angstrom": 1.089}
{"bond": "C3-H17", "length_angstrom": 1.091}
{"bond": "C4-H18", "length_angstrom": 1.081}
{"bond": "C5-H19", "length_angstrom": 1.079}
{"bond": "C5-H20", "length_angstrom": 1.080}
{"bond": "C6-H21", "length_angstrom": 1.080}
{"bond": "C6-H22", "length_angstrom": 1.079}
{"bond": "C8-H23", "length_angstrom": 1.080}
{"bond": "C9-H24", "length_angstrom": 1.081}
{"bond": "C10-H25", "length_angstrom": 1.082}
{"bond": "C12-H26", "length_angstrom": 1.081}
{"bond": "C13-H27", "length_angstrom": 1.079}
{"bond": "C13-H28", "length_angstrom": 1.080}
{"bond": "C14-H29", "length_angstrom": 1.079}
{"bond": "C14-H30", "length_angstrom": 1.080}
{"bond": "C15-H31", "length_angstrom": 1.082}

{"angle": "O1-C2-C3", "value_degrees": 120.3}
{"angle": "O1-C2-C7", "value_degrees": 120.6}
{"angle": "C3-C2-C7", "value_degrees": 119.1}
{"angle": "C2-C3-C4", "value_degrees": 110.7}
{"angle": "C3-C4-C5", "value_degrees": 119.0}
{"angle": "C3-C4-C6", "value_degrees": 118.1}
{"angle": "C5-C4-C6", "value_degrees": 60.2}
{"angle": "C4-C5-C6", "value_degrees": 59.9}
{"angle": "C5-C6-C4", "value_degrees": 59.9}
{"angle": "C2-C7-C8", "value_degrees": 122.4}
{"angle": "C2-C7-C15", "value_degrees": 118.1}
{"angle": "C8-C7-C15", "value_degrees": 119.5}
{"angle": "C7-C8-C9", "value_degrees": 119.6}
{"angle": "C8-C9-C10", "value_degrees": 120.3}

O=C1N[C@H](Oc2ccccc2)[C@@H]1S:

{"bond": "O1=C2", "length_angstrom": 1.195}
{"bond": "C2-N3", "length_angstrom": 1.376}
{"bond": "N3-C4", "length_angstrom": 1.436}
{"bond": "C4-O5", "length_angstrom": 1.403}
{"bond": "O5-C6", "length_angstrom": 1.373}
{"bond": "C6:C7", "length_angstrom": 1.390}
{"bond": "C7:C8", "length_angstrom": 1.394}
{"bond": "C8:C9", "length_angstrom": 1.387}
{"bond": "C9:C10", "length_angstrom": 1.393}
{"bond": "C10:C11", "length_angstrom": 1.386}
{"bond": "C4-C12", "length_angstrom": 1.568}
{"bond": "C12-S13", "length_angstrom": 1.785}
{"bond": "C12-C2", "length_angstrom": 1.545}
{"bond": "C11:C6", "length_angstrom": 1.392}
{"bond": "N3-H14", "length_angstrom": 1.006}
{"bond": "C4-H15", "length_angstrom": 1.091}
{"bond": "C7-H16", "length_angstrom": 1.079}
{"bond": "C8-H17", "length_angstrom": 1.081}
{"bond": "C9-H18", "length_angstrom": 1.080}
{"bond": "C10-H19", "length_angstrom": 1.081}
{"bond": "C11-H20", "length_angstrom": 1.080}
{"bond": "C12-H21", "length_angstrom": 1.089}
{"bond": "S13-H22", "length_angstrom": 1.338}

{"angle": "O1-C2-N3", "value_degrees": 133.1}
{"angle": "O1-C2-C12", "value_degrees": 136.4}
{"angle": "N3-C2-C12", "value_degrees": 90.5}
{"angle": "C2-N3-C4", "value_degrees": 96.9}
{"angle": "N3-C4-O5", "value_degrees": 110.3}
{"angle": "N3-C4-C12", "value_degrees": 87.4}
{"angle": "O5-C4-C12", "value_degrees": 116.3}
{"angle": "C4-O5-C6", "value_degrees": 117.0}
{"angle": "O5-C6-C7", "value_degrees": 123.8}
{"angle": "O5-C6-C11", "value_degrees": 115.7}
{"angle": "C7-C6-C11", "value_degrees": 120.6}
{"angle": "C6-C7-C8", "value_degrees": 119.1}
{"angle": "C7-C8-C9", "value_degrees": 120.8}
{"angle": "C8-C9-C10", "value_degrees": 119.4}

C=C[C@H](C=O)OC/C=C\C(F)F:

{"bond": "C1=C2", "length_angstrom": 1.331}
{"bond": "C2-C3", "length_angstrom": 1.506}
{"bond": "C3-C4", "length_angstrom": 1.519}
{"bond": "C4=O5", "length_angstrom": 1.203}
{"bond": "C3-O6", "length_angstrom": 1.411}
{"bond": "O6-C7", "length_angstrom": 1.424}
{"bond": "C7-C8", "length_angstrom": 1.499}
{"bond": "C8=C9", "length_angstrom": 1.334}
{"bond": "C9-C10", "length_angstrom": 1.488}
{"bond": "C10-F11", "length_angstrom": 1.361}
{"bond": "C10-F12", "length_angstrom": 1.362}
{"bond": "C1-H13", "length_angstrom": 1.081}
{"bond": "C1-H14", "length_angstrom": 1.080}
{"bond": "C2-H15", "length_angstrom": 1.083}
{"bond": "C3-H16", "length_angstrom": 1.095}
{"bond": "C4-H17", "length_angstrom": 1.103}
{"bond": "C7-H18", "length_angstrom": 1.088}
{"bond": "C7-H19", "length_angstrom": 1.090}
{"bond": "C8-H20", "length_angstrom": 1.083}
{"bond": "C9-H21", "length_angstrom": 1.083}
{"bond": "C10-H22", "length_angstrom": 1.087}

{"angle": "C1-C2-C3", "value_degrees": 123.9}
{"angle": "C2-C3-C4", "value_degrees": 108.2}
{"angle": "C2-C3-O6", "value_degrees": 113.7}
{"angle": "C4-C3-O6", "value_degrees": 106.1}
{"angle": "C3-C4-O5", "value_degrees": 123.2}
{"angle": "C3-O6-C7", "value_degrees": 113.5}
{"angle": "O6-C7-C8", "value_degrees": 111.2}
{"angle": "C7-C8-C9", "value_degrees": 126.7}
{"angle": "C8-C9-C10", "value_degrees": 125.5}
{"angle": "C9-C10-F11", "value_degrees": 109.9}
{"angle": "C9-C10-F12", "value_degrees": 109.0}
{"angle": "F11-C10-F12", "value_degrees": 106.6}

C#CCC(=S)C[Si](C)(C)C:

{"bond": "C1#C2", "length_angstrom": 1.205}
{"bond": "C2-C3", "length_angstrom": 1.461}
{"bond": "C3-C4", "length_angstrom": 1.524}
{"bond": "C4=S5", "length_angstrom": 1.630}
{"bond": "C4-C6", "length_angstrom": 1.478}
{"bond": "C6-Si7", "length_angstrom": 1.905}
{"bond": "Si7-C8", "length_angstrom": 1.867}
{"bond": "Si7-C9", "length_angstrom": 1.865}
{"bond": "Si7-C10", "length_angstrom": 1.861}
{"bond": "C1-H11", "length_angstrom": 1.062}
{"bond": "C3-H12", "length_angstrom": 1.093}
{"bond": "C3-H13", "length_angstrom": 1.088}
{"bond": "C6-H14", "length_angstrom": 1.090}
{"bond": "C6-H15", "length_angstrom": 1.092}
{"bond": "C8-H16", "length_angstrom": 1.091}
{"bond": "C8-H17", "length_angstrom": 1.091}
{"bond": "C8-H18", "length_angstrom": 1.091}
{"bond": "C9-H19", "length_angstrom": 1.091}
{"bond": "C9-H20", "length_angstrom": 1.091}
{"bond": "C9-H21", "length_angstrom": 1.091}
{"bond": "C10-H22", "length_angstrom": 1.090}
{"bond": "C10-H23", "length_angstrom": 1.091}
{"bond": "C10-H24", "length_angstrom": 1.091}

{"angle": "C1-C2-C3", "value_degrees": 179.9}
{"angle": "C2-C3-C4", "value_degrees": 115.2}
{"angle": "C3-C4-S5", "value_degrees": 119.0}
{"angle": "C3-C4-C6", "value_degrees": 117.5}
{"angle": "S5-C4-C6", "value_degrees": 123.3}
{"angle": "C4-C6-Si7", "value_degrees": 113.2}
{"angle": "C6-Si7-C8", "value_degrees": 110.7}
{"angle": "C6-Si7-C9", "value_degrees": 106.0}
{"angle": "C6-Si7-C10", "value_degrees": 108.9}
{"angle": "C8-Si7-C9", "value_degrees": 110.1}
{"angle": "C8-Si7-C10", "value_degrees": 110.2}
{"angle": "C9-Si7-C10", "value_degrees": 110.9}

CC[C@H](C)c1nn[nH]c1[C@H](C)CS(=O)(=O)Nc1ncncn1:

{"bond": "C1-C2", "length_angstrom": 1.522}
{"bond": "C2-C3", "length_angstrom": 1.535}
{"bond": "C3-C4", "length_angstrom": 1.527}
{"bond": "C3-C5", "length_angstrom": 1.499}
{"bond": "C5:N6", "length_angstrom": 1.365}
{"bond": "N6:N7", "length_angstrom": 1.304}
{"bond": "N7:N8", "length_angstrom": 1.337}
{"bond": "N8:C9", "length_angstrom": 1.353}
{"bond": "C9-C10", "length_angstrom": 1.497}
{"bond": "C10-C11", "length_angstrom": 1.528}
{"bond": "C10-C12", "length_angstrom": 1.530}
{"bond": "C12-S13", "length_angstrom": 1.773}
{"bond": "S13=O14", "length_angstrom": 1.431}
{"bond": "S13=O15", "length_angstrom": 1.420}
{"bond": "S13-N16", "length_angstrom": 1.656}
{"bond": "N16-C17", "length_angstrom": 1.372}
{"bond": "C17:N18", "length_angstrom": 1.332}
{"bond": "N18:C19", "length_angstrom": 1.331}
{"bond": "C19:N20", "length_angstrom": 1.329}
{"bond": "N20:C21", "length_angstrom": 1.335}
{"bond": "C21:N22", "length_angstrom": 1.326}
{"bond": "C9:C5", "length_angstrom": 1.379}
{"bond": "N22:C17", "length_angstrom": 1.335}
{"bond": "C1-H23", "length_angstrom": 1.092}
{"bond": "C1-H24", "length_angstrom": 1.088}
{"bond": "C1-H25", "length_angstrom": 1.089}
{"bond": "C2-H26", "length_angstrom": 1.092}
{"bond": "C2-H27", "length_angstrom": 1.092}
{"bond": "C3-H28", "length_angstrom": 1.095}
{"bond": "C4-H29", "length_angstrom": 1.089}
{"bond": "C4-H30", "length_angstrom": 1.088}
{"bond": "C4-H31", "length_angstrom": 1.089}
{"bond": "N8-H32", "length_angstrom": 1.007}
{"bond": "C10-H33", "length_angstrom": 1.092}
{"bond": "C11-H34", "length_angstrom": 1.089}
{"bond": "C11-H35", "length_angstrom": 1.089}
{"bond": "C11-H36", "length_angstrom": 1.088}
{"bond": "C12-H37", "length_angstrom": 1.091}
{"bond": "C12-H38", "length_angstrom": 1.090}
{"bond": "N16-H39", "length_angstrom": 1.010}
{"bond": "C19-H40", "length_angstrom": 1.082}
{"bond": "C21-H41", "length_angstrom": 1.082}

{"angle": "C1-C2-C3", "value_degrees": 113.5}
{"angle": "C2-C3-C4", "value_degrees": 111.7}
{"angle": "C2-C3-C5", "value_degrees": 110.4}
{"angle": "C4-C3-C5", "value_degrees": 110.6}
{"angle": "C3-C5-N6", "value_degrees": 121.3}
{"angle": "C3-C5-C9", "value_degrees": 130.6}
{"angle": "N6-C5-C9", "value_degrees": 108.1}
{"angle": "C5-N6-N7", "value_degrees": 109.6}
{"angle": "N6-N7-N8", "value_degrees": 106.7}
{"angle": "N7-N8-C9", "value_degrees": 112.1}
{"angle": "N8-C9-C10", "value_degrees": 121.5}
{"angle": "N8-C9-C5", "value_degrees": 103.5}
{"angle": "C10-C9-C5", "value_degrees": 134.9}
{"angle": "C9-C10-C11", "value_degrees": 112.7}

C=C[C@H]1CCCO[C@](CNc2cncnc2)(N(C)C)C1:

{"bond": "C1=C2", "length_angstrom": 1.332}
{"bond": "C2-C3", "length_angstrom": 1.505}
{"bond": "C3-C4", "length_angstrom": 1.526}
{"bond": "C4-C5", "length_angstrom": 1.522}
{"bond": "C5-C6", "length_angstrom": 1.515}
{"bond": "C6-O7", "length_angstrom": 1.423}
{"bond": "O7-C8", "length_angstrom": 1.426}
{"bond": "C8-C9", "length_angstrom": 1.539}
{"bond": "C9-N10", "length_angstrom": 1.444}
{"bond": "N10-C11", "length_angstrom": 1.381}
{"bond": "C11:C12", "length_angstrom": 1.396}
{"bond": "C12:N13", "length_angstrom": 1.336}
{"bond": "N13:C14", "length_angstrom": 1.327}
{"bond": "C14:N15", "length_angstrom": 1.337}
{"bond": "N15:C16", "length_angstrom": 1.325}
{"bond": "C8-N17", "length_angstrom": 1.455}
{"bond": "N17-C18", "length_angstrom": 1.463}
{"bond": "N17-C19", "length_angstrom": 1.457}
{"bond": "C8-C20", "length_angstrom": 1.542}
{"bond": "C20-C3", "length_angstrom": 1.543}
{"bond": "C16:C11", "length_angstrom": 1.401}
{"bond": "C1-H21", "length_angstrom": 1.081}
{"bond": "C1-H22", "length_angstrom": 1.080}
{"bond": "C2-H23", "length_angstrom": 1.087}
{"bond": "C3-H24", "length_angstrom": 1.093}
{"bond": "C4-H25", "length_angstrom": 1.091}
{"bond": "C4-H26", "length_angstrom": 1.095}
{"bond": "C5-H27", "length_angstrom": 1.092}
{"bond": "C5-H28", "length_angstrom": 1.093}
{"bond": "C6-H29", "length_angstrom": 1.090}
{"bond": "C6-H30", "length_angstrom": 1.093}
{"bond": "C9-H31", "length_angstrom": 1.090}
{"bond": "C9-H32", "length_angstrom": 1.096}
{"bond": "N10-H33", "length_angstrom": 1.011}
{"bond": "C12-H34", "length_angstrom": 1.082}
{"bond": "C14-H35", "length_angstrom": 1.081}
{"bond": "C16-H36", "length_angstrom": 1.085}
{"bond": "C18-H37", "length_angstrom": 1.087}
{"bond": "C18-H38", "length_angstrom": 1.094}
{"bond": "C18-H39", "length_angstrom": 1.088}
{"bond": "C19-H40", "length_angstrom": 1.088}
{"bond": "C19-H41", "length_angstrom": 1.087}
{"bond": "C19-H42", "length_angstrom": 1.096}
{"bond": "C20-H43", "length_angstrom": 1.092}
{"bond": "C20-H44", "length_angstrom": 1.090}

{"angle": "C1-C2-C3", "value_degrees": 127.1}
{"angle": "C2-C3-C4", "value_degrees": 112.9}
{"angle": "C2-C3-C20", "value_degrees": 107.4}
{"angle": "C4-C3-C20", "value_degrees": 112.6}
{"angle": "C3-C4-C5", "value_degrees": 114.0}
{"angle": "C4-C5-C6", "value_degrees": 114.2}
{"angle": "C5-C6-O7", "value_degrees": 111.7}
{"angle": "C6-O7-C8", "value_degrees": 117.8}
{"angle": "O7-C8-C9", "value_degrees": 108.7}
{"angle": "O7-C8-N17", "value_degrees": 107.6}
{"angle": "O7-C8-C20", "value_degrees": 112.6}
{"angle": "C9-C8-N17", "value_degrees": 107.9}
{"angle": "C9-C8-C20", "value_degrees": 109.1}
{"angle": "N17-C8-C20", "value_degrees": 110.8}